# Bond dissociation enthalpy by substituent (calculated, isolated molecules, 298.15 K, from a machine-learned potential, ±0.6 kcal/mol)

substituent: molecule; product; bond dissociation enthalpy (kcal/mol)
- isopropyl: CC(C)c1cccc(NC(=O)CC(F)(F)F)c1; CC(C)c1cc[c]c(NC(=O)CC(F)(F)F)c1 + [H]; 113.4
- carboxy: O=C(CC(F)(F)F)Nc1cccc(C(=O)O)c1; O=C(CC(F)(F)F)Nc1[c]ccc(C(=O)O)c1 + [H]; 113.5
- cyclopropyl: O=C(CC(F)(F)F)Nc1cccc(C2CC2)c1; O=C(CC(F)(F)F)Nc1[c]ccc(C2CC2)c1 + [H]; 113.5
- ethyl: CCc1cccc(NC(=O)CC(F)(F)F)c1; CCc1cc[c]c(NC(=O)CC(F)(F)F)c1 + [H]; 113.5
- carbamoyl: NC(=O)c1cccc(NC(=O)CC(F)(F)F)c1; NC(=O)c1cc[c]c(NC(=O)CC(F)(F)F)c1 + [H]; 113.5
- tert-butyl: CC(C)(C)c1cccc(NC(=O)CC(F)(F)F)c1; CC(C)(C)c1cc[c]c(NC(=O)CC(F)(F)F)c1 + [H]; 113.5
- vinyl: C=Cc1cccc(NC(=O)CC(F)(F)F)c1; C=Cc1cc[c]c(NC(=O)CC(F)(F)F)c1 + [H]; 113.6
- trifluoromethyl: O=C(CC(F)(F)F)Nc1cccc(C(F)(F)F)c1; O=C(CC(F)(F)F)Nc1[c]ccc(C(F)(F)F)c1 + [H]; 113.6
- aminomethyl: NCc1cccc(NC(=O)CC(F)(F)F)c1; NCc1cc[c]c(NC(=O)CC(F)(F)F)c1 + [H]; 113.7
- hydroxymethyl: O=C(CC(F)(F)F)Nc1cccc(CO)c1; O=C(CC(F)(F)F)Nc1[c]ccc(CO)c1 + [H]; 113.7
- ethynyl: C#Cc1cccc(NC(=O)CC(F)(F)F)c1; C#Cc1cc[c]c(NC(=O)CC(F)(F)F)c1 + [H]; 113.8
- acetoxy: CC(=O)Oc1cccc(NC(=O)CC(F)(F)F)c1; CC(=O)Oc1cc[c]c(NC(=O)CC(F)(F)F)c1 + [H]; 114.0
- chloro: O=C(CC(F)(F)F)Nc1cccc(Cl)c1; O=C(CC(F)(F)F)Nc1[c]ccc(Cl)c1 + [H]; 114.0
- acetamido: CC(=O)Nc1cccc(NC(=O)CC(F)(F)F)c1; CC(=O)Nc1cc[c]c(NC(=O)CC(F)(F)F)c1 + [H]; 114.0
- mercapto: O=C(CC(F)(F)F)Nc1cccc(S)c1; O=C(CC(F)(F)F)Nc1[c]ccc(S)c1 + [H]; 114.0
- methylthio: CSc1cccc(NC(=O)CC(F)(F)F)c1; CSc1cc[c]c(NC(=O)CC(F)(F)F)c1 + [H]; 114.0
- fluoro: O=C(CC(F)(F)F)Nc1cccc(F)c1; O=C(CC(F)(F)F)Nc1[c]ccc(F)c1 + [H]; 114.3
- hydroxy: O=C(CC(F)(F)F)Nc1cccc(O)c1; O=C(CC(F)(F)F)Nc1[c]ccc(O)c1 + [H]; 114.4
- nitro: O=C(CC(F)(F)F)Nc1cccc([N+](=O)[O-])c1; O=C(CC(F)(F)F)Nc1[c]ccc([N+](=O)[O-])c1 + [H]; 114.4
- dimethylamino: CN(C)c1cccc(NC(=O)CC(F)(F)F)c1; CN(C)c1cc[c]c(NC(=O)CC(F)(F)F)c1 + [H]; 114.4